## Reaction thermochemistry (calculated, gas phase, 298.15 K, machine-learned potential, ±3 kJ/mol)

| reaction | type | ΔH (kJ/mol) | Gibbs energy of reaction (kJ/mol) | log10 K |
| --- | --- | --- | --- | --- |
| C[Si](C)(C)OC=CC(F)F + O -> C[Si](C)(C)OC(O)CC(F)F | addition of water to the C=C bond | -70.7 | -20.9 | 3.7 |
| C[Si](C)(C)OC=CC(F)F + O -> C[Si](C)(C)OCC(O)C(F)F | addition of water to the C=C bond | -33.1 | 16.1 | -2.8 |
| C[Si](C)(C)OC=CC1CC1 + O -> C[Si](C)(C)OCC(O)C1CC1 | addition of water to the C=C bond | -36.1 | 13.2 | -2.3 |
| C[Si](C)(C)OC=CC1CC1 + [H][H] -> CCCC=CO[Si](C)(C)C | opening of the three-membered ring with hydrogen | -149.0 | -115.1 | 20.2 |
| C[Si](C)(C)OC=CC1CCC1 + [H][H] -> CCCCC=CO[Si](C)(C)C | opening of the four-membered ring with hydrogen | -138.4 | -108.5 | 19.0 |
| C[Si](C)(C)OC=CC1CCC1 + Cl -> C[Si](C)(C)OCC(Cl)C1CCC1 | addition of hydrogen chloride to the C=C bond | -56.4 | -8.7 | 1.5 |
| C[Si](C)(C)OC=CCC(=O)O + O -> C[Si](C)(C)OC(O)CCC(=O)O | addition of water to the C=C bond | -76.7 | -22.6 | 4.0 |
| C[Si](C)(C)OC=CCC(=O)O + ClCl -> C[Si](C)(CCl)OC=CCC(=O)O + Cl | chlorination of a saturated carbon | -105.8 | -101.3 | 17.7 |
| C[Si](C)(C)OC=CCCO + Cl -> C[Si](C)(C)OC(Cl)CCCO | addition of hydrogen chloride to the C=C bond | -63.4 | -17.2 | 3.0 |
| C[Si](C)(C)OC=CCCO -> C=CC=CO[Si](C)(C)C + O | loss of water | 22.3 | -26.0 | 4.6 |
| C[Si](C)(C)OC=CCCl + BrBr -> C[Si](C)(C)OC(Br)C(Br)CCl | addition of bromine to the C=C bond | -117.5 | -65.0 | 11.4 |
| C[Si](C)(C)OC=CCCl + Br -> C[Si](C)(C)OCC(Br)CCl | addition of hydrogen bromide to the C=C bond | -60.2 | -12.3 | 2.1 |